# Bond strengths (calculated, gas phase, 298.15 K, from a machine-learned potential, ±0.5 kcal/mol)

## C=Cc1ccccc1C

bond,radicals formed,bond dissociation enthalpy (kcal/mol)
C-C,[CH]=C + Cc1[c]cccc1,114.8
C-C,C=Cc1[c]cccc1 + [CH3],101.9
C-H,[CH]=Cc1ccccc1C + [H],111.0
C-H,C=[C]c1ccccc1C + [H],101.4
C-H,C=Cc1[c]cccc1C + [H],111.9
C-H,C=Cc1c[c]ccc1C + [H],112.8
C-H,C=Cc1cc[c]cc1C + [H],112.7
C-H,C=Cc1ccc[c]c1C + [H],112.4
C-H,[CH2]c1ccccc1C=C + [H],89.7

## C=Cc1ccccc1N

bond,radicals formed,bond dissociation enthalpy (kcal/mol)
C-C,[CH]=C + Nc1[c]cccc1,116.0
C-N,C=Cc1[c]cccc1 + [NH2],103.2
C-H,[CH]=Cc1ccccc1N + [H],111.5
C-H,C=[C]c1ccccc1N + [H],100.9
C-H,C=Cc1[c]cccc1N + [H],112.5
C-H,C=Cc1c[c]ccc1N + [H],113.5
C-H,C=Cc1cc[c]cc1N + [H],112.6
C-H,C=Cc1ccc[c]c1N + [H],113.1
N-H,C=Cc1ccccc1[NH] + [H],89.7

## C=Cc1ccccc1O

bond,radicals formed,bond dissociation enthalpy (kcal/mol)
C-C,[CH]=C + Oc1[c]cccc1,115.9
C-O,C=Cc1[c]cccc1 + [OH],110.4
C-H,[CH]=Cc1ccccc1O + [H],110.8
C-H,C=[C]c1ccccc1O + [H],100.7
C-H,C=Cc1[c]cccc1O + [H],112.5
C-H,C=Cc1c[c]ccc1O + [H],113.5
C-H,C=Cc1cc[c]cc1O + [H],112.6
C-H,C=Cc1ccc[c]c1O + [H],113.2
O-H,C=Cc1ccccc1[O] + [H],84.7

## C=Cc1ccccc1S

bond,radicals formed,bond dissociation enthalpy (kcal/mol)
C-C,[CH]=C + Sc1[c]cccc1,115.5
C-S,C=Cc1[c]cccc1 + [SH],86.7
C-H,[CH]=Cc1ccccc1S + [H],111.4
C-H,C=[C]c1ccccc1S + [H],101.2
C-H,C=Cc1[c]cccc1S + [H],112.3
C-H,C=Cc1c[c]ccc1S + [H],113.1
C-H,C=Cc1cc[c]cc1S + [H],112.8
C-H,C=Cc1ccc[c]c1S + [H],112.6
S-H,C=Cc1ccccc1[S] + [H],80.2

## CCc1ccccc1C

bond,radicals formed,bond dissociation enthalpy (kcal/mol)
C-C,[CH3] + [CH2]c1ccccc1C,76.8
C-C,[CH2]C + Cc1[c]cccc1,101.4
C-C,CCc1[c]cccc1 + [CH3],102.5
C-H,[CH2]Cc1ccccc1C + [H],101.2
C-H,C[CH]c1ccccc1C + [H],87.0
C-H,CCc1[c]cccc1C + [H],111.9
C-H,CCc1c[c]ccc1C + [H],112.7
C-H,CCc1cc[c]cc1C + [H],112.7
C-H,CCc1ccc[c]c1C + [H],112.2
C-H,[CH2]c1ccccc1CC + [H],89.5

## CCc1ccccc1F

bond,radicals formed,bond dissociation enthalpy (kcal/mol)
C-C,[CH3] + [CH2]c1ccccc1F,77.9
C-C,[CH2]C + Fc1[c]cccc1,105.0
C-F,CCc1[c]cccc1 + [F],126.8
C-H,[CH2]Cc1ccccc1F + [H],102.2
C-H,C[CH]c1ccccc1F + [H],87.8
C-H,CCc1[c]cccc1F + [H],112.8
C-H,CCc1c[c]ccc1F + [H],113.4
C-H,CCc1cc[c]cc1F + [H],113.2
C-H,CCc1ccc[c]c1F + [H],115.0

## CCc1ccccc1S

bond,radicals formed,bond dissociation enthalpy (kcal/mol)
C-C,[CH3] + [CH2]c1ccccc1S,77.5
C-C,[CH2]C + Sc1[c]cccc1,102.8
C-S,CCc1[c]cccc1 + [SH],88.0
C-H,[CH2]Cc1ccccc1S + [H],101.6
C-H,C[CH]c1ccccc1S + [H],87.6
C-H,CCc1[c]cccc1S + [H],112.3
C-H,CCc1c[c]ccc1S + [H],113.1
C-H,CCc1cc[c]cc1S + [H],112.8
C-H,CCc1ccc[c]c1S + [H],112.4
S-H,CCc1ccccc1[S] + [H],80.2

## COc1ccccc1C

bond,radicals formed,bond dissociation enthalpy (kcal/mol)
C-O,[CH3] + Cc1ccccc1[O],63.2
C-O,C[O] + Cc1[c]cccc1,102.0
C-C,COc1[c]cccc1 + [CH3],103.5
C-H,[CH2]Oc1ccccc1C + [H],97.6
C-H,COc1[c]cccc1C + [H],112.3
C-H,COc1c[c]ccc1C + [H],112.6
C-H,COc1cc[c]cc1C + [H],113.4
C-H,COc1ccc[c]c1C + [H],112.5
C-H,[CH2]c1ccccc1OC + [H],89.6